Bond strengths (calculated, isolated molecules, 298.15 K, some bonds left out, ±0.4 kcal/mol):

O=C1C=CC=CC1Br:

bond  radicals formed         bond dissociation enthalpy (kcal/mol)
C-H   O=C1[C]=CC=CC1Br + [H]  114.4
C-H   O=C1C=C[C]=CC1Br + [H]  112.8
C-H   O=C1C=CC=[C]C1Br + [H]  111.8
C-H   O=C1C=[C]C=CC1Br + [H]  110.8
C-H   O=C1C=CC=C[C]1Br + [H]  68.1
C-Br  O=C1[CH]C=CC=C1 + [Br]  37.0

FCC=CCS:

bond  radicals formed    bond dissociation enthalpy (kcal/mol)
C-H   FC[C]=CCS + [H]    110.7
C-H   FCC=[C]CS + [H]    108.4
C-C   [CH2]F + [CH]=CCS  102.6
C-F   [F] + [CH2]C=CCS   96.9
C-C   [CH]=CCF + [CH2]S  95.7
S-H   FCC=CC[S] + [H]    87.7
C-H   F[CH]C=CCS + [H]   84.3
C-H   FCC=C[CH]S + [H]   82.5
C-S   [CH2]C=CCF + [SH]  60.4

CC1CC(CO)OC1=O:

bond  radicals formed             bond dissociation enthalpy (kcal/mol)
O-H   CC1CC(C[O])OC1=O + [H]      107.5
C-H   [CH2]C1CC(CO)OC1=O + [H]    102.4
C-H   CC1[CH]C(CO)OC1=O + [H]     100.1
C-H   CC1C[C](CO)OC1=O + [H]      97.1
C-O   [CH2]C1CC(C)C(=O)O1 + [OH]  96.3
C-H   CC1CC([CH]O)OC1=O + [H]     96.0
C-H   C[C]1CC(CO)OC1=O + [H]      90.5
C-C   CC1C[CH]OC1=O + [CH2]O      87.6
C-C   [CH3] + O=C1[CH]CC(CO)O1    85.1

OCCc1nnno1:

bond  radicals formed        bond dissociation enthalpy (kcal/mol)
O-H   [O]CCc1nnno1 + [H]     107.9
C-O   [OH] + [CH2]Cc1nnno1   97.0
C-H   O[CH]Cc1nnno1 + [H]    95.7
C-H   OC[CH]c1nnno1 + [H]    93.8
C-C   [CH2]O + [CH2]c1nnno1  81.3

CC1CC(=O)N1:

bond  radicals formed        bond dissociation enthalpy (kcal/mol)
N-H   CC1CC(=O)[N]1 + [H]    108.6
C-H   [CH2]C1CC(=O)N1 + [H]  101.4
C-H   CC1[CH]C(=O)N1 + [H]   101.1
C-H   C[C]1CC(=O)N1 + [H]    96.9
C-C   [CH3] + O=C1C[CH]N1    89.8

CC[N+](=O)[O-]:

bond  radicals formed            bond dissociation enthalpy (kcal/mol)
C-H   [CH2]C[N+](=O)[O-] + [H]   102.9
C-H   C[CH][N+](=O)[O-] + [H]    95.7
C-C   [CH3] + [CH2][N+](=O)[O-]  91.1
C-N   [CH2]C + O=[N+][O-]        61.6